Computed conformers (isolated molecules, atoms numbered as in the SMILES, hydrogens last, ±0.1 kcal/mol)

**CC(=O)OC(OC(C)=O)c1ccccc1**

{"conformer": "1", "shape": "C1-C2-O4-C5 -174°; C2-O4-C5-O6 147°; O4-C5-O6-C7 -76°; C5-O6-C7-C8 179°; O4-C5-C10-C11 102°", "relative_energy_kcal_per_mol": 0.00}
{"conformer": "2", "shape": "C1-C2-O4-C5 178°; C2-O4-C5-O6 -72°; O4-C5-O6-C7 132°; C5-O6-C7-C8 -167°; O4-C5-C10-C11 123°", "relative_energy_kcal_per_mol": 1.10}
{"conformer": "3", "shape": "C1-C2-O4-C5 -178°; C2-O4-C5-O6 -157°; O4-C5-O6-C7 156°; C5-O6-C7-C8 178°; O4-C5-C10-C11 56°", "relative_energy_kcal_per_mol": 1.51}
{"conformer": "4", "shape": "C1-C2-O4-C5 178°; C2-O4-C5-O6 -81°; O4-C5-O6-C7 -64°; C5-O6-C7-C8 -176°; O4-C5-C10-C11 7°", "relative_energy_kcal_per_mol": 3.09}

**CC(=O)O[C@@H](c1ccccc1)C(C)C**

{"conformer": "1", "shape": "C1-C2-O4-C5 -176°; C2-O4-C5-C6 80°; O4-C5-C6-C7 -124°; O4-C5-C12-C13 -178°", "relative_energy_kcal_per_mol": 0.00}
{"conformer": "2", "shape": "C1-C2-O4-C5 -177°; C2-O4-C5-C6 79°; O4-C5-C6-C7 37°; O4-C5-C12-C13 -62°", "relative_energy_kcal_per_mol": 0.73}
{"conformer": "3", "shape": "C1-C2-O4-C5 180°; C2-O4-C5-C6 150°; O4-C5-C6-C7 36°; O4-C5-C12-C13 174°", "relative_energy_kcal_per_mol": 0.75}
{"conformer": "4", "shape": "C1-C2-O4-C5 -179°; C2-O4-C5-C6 123°; O4-C5-C6-C7 -160°; O4-C5-C12-C13 -61°", "relative_energy_kcal_per_mol": 0.91}
{"conformer": "5", "shape": "C1-C2-O4-C5 178°; C2-O4-C5-C6 122°; O4-C5-C6-C7 -164°; O4-C5-C12-C13 64°", "relative_energy_kcal_per_mol": 0.96}

**CC(=O)O[C@@H](c1ccccc1)C1CC1**

{"conformer": "1", "shape": "C1-C2-O4-C5 -176°; C2-O4-C5-C6 79°; O4-C5-C6-C7 49°; O4-C5-C12-C13 83°", "relative_energy_kcal_per_mol": 0.00}
{"conformer": "2", "shape": "C1-C2-O4-C5 179°; C2-O4-C5-C6 142°; O4-C5-C6-C7 43°; O4-C5-C12-C13 85°", "relative_energy_kcal_per_mol": 0.05}
{"conformer": "3", "shape": "C1-C2-O4-C5 179°; C2-O4-C5-C6 156°; O4-C5-C6-C7 -149°; O4-C5-C12-C13 -79°", "relative_energy_kcal_per_mol": 0.32}
{"conformer": "4", "shape": "C1-C2-O4-C5 -176°; C2-O4-C5-C6 79°; O4-C5-C6-C7 34°; O4-C5-C12-C13 -83°", "relative_energy_kcal_per_mol": 0.42}
{"conformer": "5", "shape": "C1-C2-O4-C5 -177°; C2-O4-C5-C6 80°; O4-C5-C6-C7 58°; O4-C5-C12-C13 -31°", "relative_energy_kcal_per_mol": 0.66}

**CC(=O)O[C@@H](c1ccccc1)N(C)C**

{"conformer": "1", "shape": "C1-C2-O4-C5 177°; C2-O4-C5-C6 132°; O4-C5-C6-C7 172°; O4-C5-N12-C13 69°", "relative_energy_kcal_per_mol": 0.00}
{"conformer": "2", "shape": "C1-C2-O4-C5 179°; C2-O4-C5-C6 132°; O4-C5-C6-C7 -7°; O4-C5-N12-C13 -59°", "relative_energy_kcal_per_mol": 0.00}
{"conformer": "3", "shape": "C1-C2-O4-C5 -176°; C2-O4-C5-C6 83°; O4-C5-C6-C7 65°; O4-C5-N12-C13 -177°", "relative_energy_kcal_per_mol": 2.45}
{"conformer": "4", "shape": "C1-C2-O4-C5 178°; C2-O4-C5-C6 -55°; O4-C5-C6-C7 158°; O4-C5-N12-C13 -71°", "relative_energy_kcal_per_mol": 4.99}
{"conformer": "5", "shape": "C1-C2-O4-C5 7°; C2-O4-C5-C6 79°; O4-C5-C6-C7 -166°; O4-C5-N12-C13 -63°", "relative_energy_kcal_per_mol": 6.01}

**CC(=O)O[C@@H](c1ccccc1)[Si](C)(C)C**

{"conformer": "1", "shape": "C1-C2-O4-C5 -177°; C2-O4-C5-C6 81°; O4-C5-C6-C7 35°; O4-C5-Si12-C13 178°", "relative_energy_kcal_per_mol": 0.00}
{"conformer": "2", "shape": "C1-C2-O4-C5 -180°; C2-O4-C5-C6 136°; O4-C5-C6-C7 31°; O4-C5-Si12-C13 58°", "relative_energy_kcal_per_mol": 0.23}
{"conformer": "3", "shape": "C1-C2-O4-C5 179°; C2-O4-C5-C6 -92°; O4-C5-C6-C7 56°; O4-C5-Si12-C13 -95°", "relative_energy_kcal_per_mol": 1.88}

**CC(=O)O[C@@H](c1ccccc1)c1ccc(F)cc1**

{"conformer": "1", "shape": "C1-C2-O4-C5 177°; C2-O4-C5-C6 156°; O4-C5-C6-C7 -168°; O4-C5-C12-C13 108°", "relative_energy_kcal_per_mol": 0.00}
{"conformer": "2", "shape": "C1-C2-O4-C5 -176°; C2-O4-C5-C6 83°; O4-C5-C6-C7 75°; O4-C5-C12-C13 -9°", "relative_energy_kcal_per_mol": 0.24}
{"conformer": "3", "shape": "C1-C2-O4-C5 -176°; C2-O4-C5-C6 -67°; O4-C5-C6-C7 -15°; O4-C5-C12-C13 85°", "relative_energy_kcal_per_mol": 3.88}
{"conformer": "4", "shape": "C1-C2-O4-C5 -172°; C2-O4-C5-C6 -85°; O4-C5-C6-C7 -137°; O4-C5-C12-C13 -122°", "relative_energy_kcal_per_mol": 4.81}
{"conformer": "5", "shape": "C1-C2-O4-C5 12°; C2-O4-C5-C6 73°; O4-C5-C6-C7 -148°; O4-C5-C12-C13 -33°", "relative_energy_kcal_per_mol": 6.91}